# Calculated bond lengths and angles (gas phase, atoms numbered as in the SMILES, hydrogens last)

## CC(C)(C)c1cnnnc1C(=O)O[C@H]1NC[C@@H]2CCC[C@@H]21

bond: length (Å)
C1-C2: 1.533
C2-C3: 1.530
C2-C4: 1.535
C2-C5: 1.522
C5:C6: 1.390
C6:N7: 1.336
N7:N8: 1.317
N8:N9: 1.319
N9:C10: 1.339
C10-C11: 1.505
C11=O12: 1.209
C11-O13: 1.320
O13-C14: 1.496
C14-N15: 1.408
N15-C16: 1.466
C16-C17: 1.542
C17-C18: 1.531
C18-C19: 1.526
C19-C20: 1.530
C20-C21: 1.543
C10:C5: 1.395
C21-C14: 1.514
C21-C17: 1.559
C1-H22: 1.087
C1-H23: 1.090
C1-H24: 1.090
C3-H25: 1.089
C3-H26: 1.091
C3-H27: 1.089
C4-H28: 1.088
C4-H29: 1.091
C4-H30: 1.090
C6-H31: 1.079
C14-H32: 1.087
N15-H33: 1.009
C16-H34: 1.090
C16-H35: 1.093
C17-H36: 1.087
C18-H37: 1.093
C18-H38: 1.090
C19-H39: 1.089
C19-H40: 1.090
C20-H41: 1.090
C20-H42: 1.091
C21-H43: 1.087

angle: value (degrees)
C1-C2-C3: 107.8
C1-C2-C4: 110.0
C1-C2-C5: 110.9
C3-C2-C4: 108.5
C3-C2-C5: 110.8
C4-C2-C5: 108.8
C2-C5-C6: 122.5
C2-C5-C10: 125.7
C6-C5-C10: 111.8
C5-C6-N7: 124.3
C6-N7-N8: 119.6
N7-N8-N9: 120.5
N8-N9-C10: 120.5
N9-C10-C11: 111.2

## CC(C)(C)c1coc(C(=O)NC2(/C=N/O)CC2)c1

bond: length (Å)
C1-C2: 1.526
C2-C3: 1.531
C2-C4: 1.531
C2-C5: 1.505
C5:C6: 1.360
C6:O7: 1.361
O7:C8: 1.363
C8-C9: 1.474
C9=O10: 1.223
C9-N11: 1.351
N11-C12: 1.430
C12-C13: 1.471
C13=N14: 1.272
N14-O15: 1.401
C12-C16: 1.511
C16-C17: 1.502
C8:C18: 1.356
C18:C5: 1.435
C17-C12: 1.510
C1-H19: 1.091
C1-H20: 1.091
C1-H21: 1.090
C3-H22: 1.090
C3-H23: 1.091
C3-H24: 1.090
C4-H25: 1.090
C4-H26: 1.090
C4-H27: 1.091
C6-H28: 1.074
N11-H29: 1.009
C13-H30: 1.087
O15-H31: 0.959
C16-H32: 1.080
C16-H33: 1.077
C17-H34: 1.080
C17-H35: 1.077
C18-H36: 1.076

angle: value (degrees)
C1-C2-C3: 109.3
C1-C2-C4: 109.3
C1-C2-C5: 110.5
C3-C2-C4: 109.3
C3-C2-C5: 109.2
C4-C2-C5: 109.1
C2-C5-C6: 128.2
C2-C5-C18: 126.6
C6-C5-C18: 105.2
C5-C6-O7: 111.3
C6-O7-C8: 106.3
O7-C8-C9: 118.9
O7-C8-C18: 110.5
C9-C8-C18: 130.5

## CC(C)(C)c1n[nH]c(C=O)n1

bond: length (Å)
C1-C2: 1.531
C2-C3: 1.525
C2-C4: 1.530
C2-C5: 1.501
C5:N6: 1.330
N6:N7: 1.343
N7:C8: 1.341
C8-C9: 1.468
C9=O10: 1.210
C8:N11: 1.320
N11:C5: 1.364
C1-H12: 1.090
C1-H13: 1.089
C1-H14: 1.090
C3-H15: 1.089
C3-H16: 1.090
C3-H17: 1.089
C4-H18: 1.089
C4-H19: 1.090
C4-H20: 1.090
N7-H21: 1.005
C9-H22: 1.098

angle: value (degrees)
C1-C2-C3: 110.0
C1-C2-C4: 109.4
C1-C2-C5: 108.4
C3-C2-C4: 110.0
C3-C2-C5: 110.4
C4-C2-C5: 108.7
C2-C5-N6: 123.5
C2-C5-N11: 122.6
N6-C5-N11: 113.9
C5-N6-N7: 102.8
N6-N7-C8: 110.2
N7-C8-C9: 123.1
N7-C8-N11: 110.1
C9-C8-N11: 126.9

## CC(C)(C)c1n[nH]c(F)c1NO

bond: length (Å)
C1-C2: 1.526
C2-C3: 1.532
C2-C4: 1.531
C2-C5: 1.507
C5:N6: 1.327
N6:N7: 1.358
N7:C8: 1.337
C8-F9: 1.319
C8:C10: 1.372
C10-N11: 1.413
N11-O12: 1.451
C10:C5: 1.425
C1-H13: 1.089
C1-H14: 1.090
C1-H15: 1.088
C3-H16: 1.091
C3-H17: 1.089
C3-H18: 1.090
C4-H19: 1.090
C4-H20: 1.091
C4-H21: 1.089
N7-H22: 1.003
N11-H23: 1.013
O12-H24: 0.960

angle: value (degrees)
C1-C2-C3: 109.5
C1-C2-C4: 109.3
C1-C2-C5: 110.2
C3-C2-C4: 109.2
C3-C2-C5: 108.8
C4-C2-C5: 109.8
C2-C5-N6: 121.0
C2-C5-C10: 127.9
N6-C5-C10: 111.1
C5-N6-N7: 105.4
N6-N7-C8: 111.3
N7-C8-F9: 121.0
N7-C8-C10: 108.6
F9-C8-C10: 130.3

## CC(C)(C)c1n[nH]c(S(=O)(=O)[C@H]2CCC[C@@H](NO)N2C(C)(C)C)n1

bond: length (Å)
C1-C2: 1.525
C2-C3: 1.531
C2-C4: 1.531
C2-C5: 1.501
C5:N6: 1.331
N6:N7: 1.344
N7:C8: 1.338
C8-S9: 1.762
S9=O10: 1.428
S9=O11: 1.442
S9-C12: 1.830
C12-C13: 1.533
C13-C14: 1.521
C14-C15: 1.521
C15-C16: 1.529
C16-N17: 1.459
N17-O18: 1.445
C16-N19: 1.472
N19-C20: 1.496
C20-C21: 1.531
C20-C22: 1.533
C20-C23: 1.529
C8:N24: 1.318
N24:C5: 1.364
N19-C12: 1.440
C1-H25: 1.090
C1-H26: 1.089
C1-H27: 1.089
C3-H28: 1.090
C3-H29: 1.089
C3-H30: 1.091
C4-H31: 1.089
C4-H32: 1.090
C4-H33: 1.090
N7-H34: 1.019
C12-H35: 1.086
C13-H36: 1.093
C13-H37: 1.090
C14-H38: 1.090
C14-H39: 1.090
C15-H40: 1.089
C15-H41: 1.092
C16-H42: 1.085
N17-H43: 1.017
O18-H44: 0.960
C21-H45: 1.087
C21-H46: 1.090
C21-H47: 1.089
C22-H48: 1.090
C22-H49: 1.090
C22-H50: 1.091
C23-H51: 1.089
C23-H52: 1.090
C23-H53: 1.089

angle: value (degrees)
C1-C2-C3: 110.0
C1-C2-C4: 110.1
C1-C2-C5: 110.4
C3-C2-C4: 109.4
C3-C2-C5: 108.4
C4-C2-C5: 108.5
C2-C5-N6: 123.8
C2-C5-N24: 122.1
N6-C5-N24: 114.0
C5-N6-N7: 103.0
N6-N7-C8: 109.4
N7-C8-S9: 122.3
N7-C8-N24: 111.2
S9-C8-N24: 126.4

## CC(C)(C)c1n[nH]c2c(NC(=O)n3nnnc3N)nccc12

bond: length (Å)
C1-C2: 1.532
C2-C3: 1.532
C2-C4: 1.526
C2-C5: 1.506
C5:N6: 1.322
N6:N7: 1.344
N7:C8: 1.356
C8:C9: 1.408
C9-N10: 1.409
N10-C11: 1.341
C11=O12: 1.219
C11-N13: 1.409
N13:N14: 1.377
N14:N15: 1.274
N15:N16: 1.363
N16:C17: 1.316
C17-N18: 1.344
C9:N19: 1.314
N19:C20: 1.353
C20:C21: 1.374
C21:C22: 1.404
C22:C5: 1.431
C22:C8: 1.408
C17:N13: 1.359
C1-H23: 1.090
C1-H24: 1.090
C1-H25: 1.091
C3-H26: 1.090
C3-H27: 1.090
C3-H28: 1.091
C4-H29: 1.089
C4-H30: 1.089
C4-H31: 1.090
N7-H32: 1.005
N10-H33: 1.013
N18-H34: 1.003
N18-H35: 1.005
C20-H36: 1.080
C21-H37: 1.079

angle: value (degrees)
C1-C2-C3: 109.7
C1-C2-C4: 109.1
C1-C2-C5: 109.3
C3-C2-C4: 109.1
C3-C2-C5: 109.3
C4-C2-C5: 110.3
C2-C5-N6: 121.7
C2-C5-C22: 128.5
N6-C5-C22: 109.8
C5-N6-N7: 107.4
N6-N7-C8: 111.9
N7-C8-C9: 134.8
N7-C8-C22: 106.2
C9-C8-C22: 119.0